# Computed bond lengths and angles of CN(C)/N=C/C=C/CO (gas phase, atoms numbered as in the SMILES, hydrogens last)

| bond | length (Å) |
| --- | --- |
| C1-N2 | 1.450 |
| N2-C3 | 1.446 |
| N2-N4 | 1.359 |
| N4=C5 | 1.289 |
| C5-C6 | 1.449 |
| C6=C7 | 1.340 |
| C7-C8 | 1.492 |
| C8-O9 | 1.424 |

| angle | value (degrees) |
| --- | --- |
| C1-N2-C3 | 114.9 |
| C1-N2-N4 | 110.9 |
| C3-N2-N4 | 118.7 |
| N2-N4-C5 | 120.3 |
| N4-C5-C6 | 118.5 |
| C5-C6-C7 | 123.6 |
| C6-C7-C8 | 123.4 |
| C7-C8-O9 | 111.9 |